## Length of the C-N bond by substituent, computed (gas phase)

substituent: molecule, length of the C-N bond (Å)
chloro: O=C(O)N(Cl)c1ccc(F)cc1, 1.372
2-thienyl: O=C(O)N(c1ccc(F)cc1)c1cccs1, 1.364
H: O=C(O)Nc1ccc(F)cc1, 1.357
2-furyl: O=C(O)N(c1ccc(F)cc1)c1ccco1, 1.376
ethyl: CCN(C(=O)O)c1ccc(F)cc1, 1.357
hydroxymethyl: O=C(O)N(CO)c1ccc(F)cc1, 1.361
tert-butyl: CC(C)(C)N(C(=O)O)c1ccc(F)cc1, 1.358
benzyl: O=C(O)N(Cc1ccccc1)c1ccc(F)cc1, 1.357